# Acidities, calculated (gas phase, 298.15 K, ±0.02 eV)

## N=C(CN)C1CCC1

ion formed,atom,deprotonation enthalpy (eV)
N=C(C[NH-])C1CCC1,N,16.688

## N=C(CN)CO

ion formed,atom,deprotonation enthalpy (eV)
N=C(CN)C[O-],O,15.794
N=C(C[NH-])CO,N,16.462

## N=C(CO)CC(N)=O

ion formed,atom,deprotonation enthalpy (eV)
N=C([CH-]C(N)=O)CO,C,14.897
N=C(CO)CC([NH-])=O,N,15.007
N=C(C[O-])CC(N)=O,O,15.335

## N=C(CO)CCCl

ion formed,atom,deprotonation enthalpy (eV)
N=C(C[O-])CCCl,O,15.533

## N=C(COC(F)(F)F)CC(=O)O

ion formed,atom,deprotonation enthalpy (eV)
N=C(COC(F)(F)F)CC(=O)[O-],O,14.381
N=C([CH-]C(=O)O)COC(F)(F)F,C,14.509